Bond dissociation enthalpy by substituent (computed, gas phase, 298.15 K, ±0.5 kcal/mol):

| substituent | molecule | product | bond dissociation enthalpy (kcal/mol) |
| --- | --- | --- | --- |
| aminomethyl | NCc1ccc(S)cc1 | NCc1c[c]c(S)cc1 + [H] | 112.5 |
| H | Sc1ccccc1 (thiophenol) | Sc1[c]cccc1 + [H] | 112.8 |
| dimethylamino | CN(C)c1ccc(S)cc1 | CN(C)c1c[c]c(S)cc1 + [H] | 112.9 |
| chloro | Sc1ccc(Cl)cc1 | Sc1[c]cc(Cl)cc1 + [H] | 113.0 |
| hydroxy | Oc1ccc(S)cc1 | Oc1c[c]c(S)cc1 + [H] | 113.1 |
| amino | Nc1ccc(S)cc1 | Nc1c[c]c(S)cc1 + [H] | 113.2 |
| methylsulfonyl | CS(=O)(=O)c1ccc(S)cc1 | CS(=O)(=O)c1c[c]c(S)cc1 + [H] | 113.3 |
| carboxy | O=C(O)c1ccc(S)cc1 | O=C(O)c1c[c]c(S)cc1 + [H] | 113.7 |